**Calculated bonds broken and formed (isolated molecules, 298.15 K, bond dissociation enthalpies in kcal/mol, machine-learned potential, ±0.5 kcal/mol)**

CC(C)C1CCN(Cc2ccccc2)CC1 + methane (C) -> isobutane (CC(C)C) + c1ccc(CN2CCCCC2)cc1
Broken: C-C in CC(C)C1CCN(Cc2ccccc2)CC1 86.2, C-H in methane (C) 104.7
Formed: C-C in isobutane (CC(C)C) 88.2, C-H in c1ccc(CN2CCCCC2)cc1 99.2
ΔH = 190.9 - 187.4 = 3.5 kcal/mol

CC(C)C1CCN(N(C)C)CC1 + methane (C) -> CC(C)C1CCN(C)CC1 + dimethylamine (CNC)
Broken: N-N in CC(C)C1CCN(N(C)C)CC1 57.6, C-H in methane (C) 104.7
Formed: N-C in CC(C)C1CCN(C)CC1 80.7, N-H in dimethylamine (CNC) 93.8
ΔH = 162.3 - 174.5 = -12.2 kcal/mol

CC(C)C1CCN(N)CC1 + chlorine (ClCl) -> NCl + CC(C)C1CCN(Cl)CC1
Broken: N-N in CC(C)C1CCN(N)CC1 64.3, Cl-Cl in chlorine (ClCl) 57.8
Formed: N-Cl in NCl 61.3, N-Cl in CC(C)C1CCN(Cl)CC1 59.6
ΔH = 122.1 - 120.9 = 1.2 kcal/mol

CC(C)C1CCN(S)CC1 + chlorine (ClCl) -> CC(C)Cl + SN1CCC(Cl)CC1
Broken: C-C in CC(C)C1CCN(S)CC1 86.3, Cl-Cl in chlorine (ClCl) 57.8
Formed: C-Cl in CC(C)Cl 85.3, C-Cl in SN1CCC(Cl)CC1 85.7
ΔH = 144.1 - 171.0 = -26.9 kcal/mol

CC(C)C1CCNCC1 + chlorine (ClCl) -> CC(C)Cl + ClC1CCNCC1
Broken: C-C in CC(C)C1CCNCC1 85.8, Cl-Cl in chlorine (ClCl) 57.8
Formed: C-Cl in CC(C)Cl 85.3, C-Cl in ClC1CCNCC1 86.1
ΔH = 143.6 - 171.4 = -27.8 kcal/mol